Geometry and vibrations of c1nc2c([nH]1)[C@H]1CCCC[C@H]1NC2, C10H15N3 (calculated, gas phase, Å, at the energy minimum)

Frequencies (harmonic, cm-1): 85, 117, 168, 212, 258, 283, 323, 357, 375, 397, 444, 491, 508, 558, 646, 670, 685, 702, 770, 793, 816, 830, 871, 875, 926, 934, 960, 978, 1021, 1036, 1060, 1068, 1103, 1107, 1115, 1142, 1158, 1189, 1215, 1221, 1246, 1274, 1280, 1293, 1315, 1336, 1341, 1367, 1374, 1388, 1390, 1396, 1403, 1422, 1472, 1485, 1485, 1493, 1498, 1505, 1510, 1532, 1657, 2929, 2953, 3006, 3012, 3021, 3033, 3040, 3062, 3075, 3083, 3085, 3091, 3261, 3524, 3675
Zero-point energy: 6.743 eV
Entropy at 298.15 K (vibrations below 60 cm^-1 counted as 60): 410.0 J/(mol K)
Rotational constants (GHz): 1.730, 0.623, 0.505

28
c1nc2c([nH]1)[C@H]1CCCC[C@H]1NC2
C 0.669 -0.422 0.196
H -1.793 0.892 -2.527
C 0.109 -0.020 -2.244
C 0.454 0.726 2.442
C 0.976 0.837 1.015
H 0.964 -0.093 2.960
H -2.431 -1.007 1.643
H -0.932 -1.790 -0.201
H 2.053 1.021 1.009
C 1.004 -0.244 -1.242
H 1.221 -1.268 0.622
H 0.499 1.684 0.519
H 3.130 -0.340 -1.410
C -0.830 -0.782 0.231
H -2.558 0.109 -0.359
N 2.239 -0.212 -1.851
C -1.359 0.039 -2.006
H -1.557 1.307 1.969
N 0.745 0.137 -3.455
H -1.835 -0.871 -2.401
C -1.047 0.463 2.436
H -1.425 0.376 3.455
N -1.571 0.199 -0.564
C -1.356 -0.814 1.661
C 2.021 0.015 -3.178
H 2.827 0.083 -3.888
H 0.680 1.640 2.994
H -0.894 -1.663 2.173